Computed dissociation curves (gas phase, molecules kept rigid in the shapes that they have in contact, zero with the same shapes far apart, from a machine-learned potential, ±0.1 kcal/mol)

**methylamine, CN and acetone, CC(C)=O, N···C**

{"distance_angstrom": 2.63, "energy_kcal_per_mol": -2.5}
{"distance_angstrom": 2.83, "energy_kcal_per_mol": -4.5}
{"distance_angstrom": 3.03, "energy_kcal_per_mol": -5.0}
{"distance_angstrom": 3.23, "energy_kcal_per_mol": -4.7}
{"distance_angstrom": 3.43, "energy_kcal_per_mol": -4.2}
{"distance_angstrom": 3.73, "energy_kcal_per_mol": -3.3}
{"distance_angstrom": 4.03, "energy_kcal_per_mol": -2.5}
{"distance_angstrom": 4.53, "energy_kcal_per_mol": -1.6}
{"distance_angstrom": 5.03, "energy_kcal_per_mol": -1.0}
{"distance_angstrom": 6.03, "energy_kcal_per_mol": -0.5}
{"distance_angstrom": 7.03, "energy_kcal_per_mol": -0.2}
{"distance_angstrom": 9.03, "energy_kcal_per_mol": -0.1}

**ClC1=NCCO1 and chloromethane, CCl, C···Cl**

{"distance_angstrom": 3.09, "energy_kcal_per_mol": -2.8}
{"distance_angstrom": 3.29, "energy_kcal_per_mol": -4.5}
{"distance_angstrom": 3.49, "energy_kcal_per_mol": -4.9}
{"distance_angstrom": 3.69, "energy_kcal_per_mol": -4.7}
{"distance_angstrom": 3.89, "energy_kcal_per_mol": -4.1}
{"distance_angstrom": 4.19, "energy_kcal_per_mol": -3.3}
{"distance_angstrom": 4.49, "energy_kcal_per_mol": -2.5}
{"distance_angstrom": 4.99, "energy_kcal_per_mol": -1.6}
{"distance_angstrom": 5.49, "energy_kcal_per_mol": -1.0}
{"distance_angstrom": 6.49, "energy_kcal_per_mol": -0.5}
{"distance_angstrom": 7.49, "energy_kcal_per_mol": -0.3}
{"distance_angstrom": 9.49, "energy_kcal_per_mol": -0.1}

**CSC(C)(O)O and methanol, CO, S···H**

{"distance_angstrom": 2.01, "energy_kcal_per_mol": -6.5}
{"distance_angstrom": 2.21, "energy_kcal_per_mol": -11.5}
{"distance_angstrom": 2.41, "energy_kcal_per_mol": -12.6}
{"distance_angstrom": 2.61, "energy_kcal_per_mol": -11.9}
{"distance_angstrom": 2.81, "energy_kcal_per_mol": -10.4}
{"distance_angstrom": 3.11, "energy_kcal_per_mol": -7.9}
{"distance_angstrom": 3.41, "energy_kcal_per_mol": -5.7}
{"distance_angstrom": 3.91, "energy_kcal_per_mol": -3.1}
{"distance_angstrom": 4.41, "energy_kcal_per_mol": -1.7}
{"distance_angstrom": 5.41, "energy_kcal_per_mol": -0.6}
{"distance_angstrom": 6.41, "energy_kcal_per_mol": -0.2}
{"distance_angstrom": 8.41, "energy_kcal_per_mol": -0.1}

**FC(F)C1C=C1 and acetylene, C#C, C···C**

{"distance_angstrom": 3.05, "energy_kcal_per_mol": -1.9}
{"distance_angstrom": 3.25, "energy_kcal_per_mol": -2.9}
{"distance_angstrom": 3.45, "energy_kcal_per_mol": -3.1}
{"distance_angstrom": 3.65, "energy_kcal_per_mol": -3.0}
{"distance_angstrom": 3.85, "energy_kcal_per_mol": -2.7}
{"distance_angstrom": 4.15, "energy_kcal_per_mol": -2.1}
{"distance_angstrom": 4.45, "energy_kcal_per_mol": -1.7}
{"distance_angstrom": 4.95, "energy_kcal_per_mol": -1.1}
{"distance_angstrom": 5.45, "energy_kcal_per_mol": -0.7}
{"distance_angstrom": 6.45, "energy_kcal_per_mol": -0.3}
{"distance_angstrom": 7.45, "energy_kcal_per_mol": -0.2}
{"distance_angstrom": 9.45, "energy_kcal_per_mol": -0.1}

**CC(=O)/C=C/[SiH3] and hydrogen fluoride, F, O···H**

{"distance_angstrom": 1.27, "energy_kcal_per_mol": -1.5}
{"distance_angstrom": 1.47, "energy_kcal_per_mol": -9.2}
{"distance_angstrom": 1.67, "energy_kcal_per_mol": -10.8}
{"distance_angstrom": 1.87, "energy_kcal_per_mol": -10.0}
{"distance_angstrom": 2.07, "energy_kcal_per_mol": -8.5}
{"distance_angstrom": 2.37, "energy_kcal_per_mol": -6.3}
{"distance_angstrom": 2.67, "energy_kcal_per_mol": -4.5}
{"distance_angstrom": 3.17, "energy_kcal_per_mol": -2.6}
{"distance_angstrom": 3.67, "energy_kcal_per_mol": -1.6}
{"distance_angstrom": 4.67, "energy_kcal_per_mol": -0.7}
{"distance_angstrom": 5.67, "energy_kcal_per_mol": -0.4}
{"distance_angstrom": 7.67, "energy_kcal_per_mol": -0.1}

**water, O and pyridine, c1ccncc1, H···N**

{"distance_angstrom": 1.55, "energy_kcal_per_mol": -2.2}
{"distance_angstrom": 1.75, "energy_kcal_per_mol": -6.2}
{"distance_angstrom": 1.95, "energy_kcal_per_mol": -7.0}
{"distance_angstrom": 2.15, "energy_kcal_per_mol": -6.6}
{"distance_angstrom": 2.35, "energy_kcal_per_mol": -5.7}
{"distance_angstrom": 2.65, "energy_kcal_per_mol": -4.3}
{"distance_angstrom": 2.95, "energy_kcal_per_mol": -3.1}
{"distance_angstrom": 3.45, "energy_kcal_per_mol": -1.9}
{"distance_angstrom": 3.95, "energy_kcal_per_mol": -1.2}
{"distance_angstrom": 4.95, "energy_kcal_per_mol": -0.5}
{"distance_angstrom": 5.95, "energy_kcal_per_mol": -0.3}
{"distance_angstrom": 7.95, "energy_kcal_per_mol": -0.1}